Calculated positions (Å), displacements from the relaxed shape (Å), forces (eV/Å, ±0.009) and work on the way back, half of force times distance (eV), distorted molecules. Atoms in the order of the SMILES, hydrogens last

F[C@H]1CCC=C[C@H]1Cl

16
positions, displacements, forces, work
F -1.933 1.391 -0.791 0.056 0.005 0.093 0.351 -0.803 -0.358 0.009
C -0.675 0.769 -0.553 0.085 -0.049 0.053 0.241 2.318 -3.187 0.131
C -0.493 0.829 0.890 -0.023 -0.042 0.017 1.526 1.532 3.726 0.018
C 1.037 0.378 1.224 0.075 -0.021 0.109 -4.431 -2.013 -4.483 0.389
C 1.304 -0.933 0.357 0.004 -0.114 0.050 -1.994 3.541 0.855 0.184
C 0.700 -1.434 -0.679 0.145 -0.159 0.024 -5.528 11.397 5.641 1.239
C -0.605 -0.663 -1.164 0.100 -0.062 -0.025 0.115 0.618 2.114 0.040
Cl -2.021 -1.542 -0.467 0.102 0.015 0.103 -0.100 -0.334 -0.417 0.029
H 0.038 1.485 -1.219 0.048 0.089 -0.063 -1.037 -1.782 1.790 0.161
H -1.256 0.171 1.376 -0.076 -0.055 -0.015 0.794 0.471 -0.337 0.041
H -0.623 1.941 1.419 -0.012 0.053 0.187 0.112 -2.733 -1.873 0.248
H 1.575 1.188 0.825 -0.092 -0.008 -0.036 1.415 0.743 0.193 0.072
H 1.070 0.121 2.214 -0.047 -0.068 0.041 0.769 -0.146 2.406 -0.036
H 2.193 -1.259 0.554 -0.015 0.091 -0.012 5.031 -2.552 1.529 0.163
H 0.768 -2.087 -1.268 -0.070 0.086 -0.034 2.558 -10.046 -7.615 0.392
H -0.754 -0.608 -2.238 0.045 -0.014 -0.016 0.175 -0.209 0.016 -0.005

Sum of the work: 3.074 eV. Energy above the relaxed shape: 3.158 eV

N=C(C[SiH3])OCCO

19
positions, displacements, forces, work
N -1.014 -0.179 1.221 0.000 -0.030 -0.004 2.410 2.442 -2.631 0.031
C -0.794 0.351 0.007 -0.003 0.014 -0.062 1.609 -1.012 5.670 0.185
C -1.605 0.089 -1.121 0.037 -0.115 0.031 -1.951 3.083 -3.410 0.266
Si -1.003 -1.294 -2.256 0.020 -0.119 0.025 -0.680 2.932 -2.014 0.206
O 0.315 1.101 -0.185 -0.012 0.081 0.019 -1.161 -0.893 -1.688 0.045
C 1.244 1.318 0.859 0.007 0.019 -0.020 -1.014 -1.590 1.420 0.033
C 1.993 0.049 1.336 -0.028 -0.042 -0.032 -0.190 3.944 4.510 0.152
O 1.422 -0.525 2.521 -0.029 0.027 0.040 0.792 -0.084 -0.878 0.030
H -1.908 -0.556 1.218 0.002 0.065 -0.028 -1.930 -1.185 -0.010 0.040
H -1.621 1.134 -1.748 0.012 -0.005 -0.039 0.056 -2.499 1.040 0.014
H -2.668 -0.049 -0.839 0.001 -0.029 0.025 0.674 -0.157 -0.014 -0.002
H -1.072 -2.437 -1.522 0.008 0.016 0.026 -0.017 -2.400 1.183 0.004
H -1.929 -1.269 -3.490 -0.029 -0.022 -0.026 0.643 -0.236 0.881 0.018
H 0.344 -0.883 -2.664 -0.018 0.024 0.040 0.186 -0.294 -0.060 0.006
H 1.873 2.057 0.468 -0.036 0.022 0.022 1.083 0.909 -0.500 0.015
H 0.672 1.705 1.691 -0.013 -0.041 -0.015 0.130 0.221 0.445 0.009
H 2.167 -0.536 0.558 0.008 0.057 0.035 0.348 -3.211 -3.289 0.148
H 2.982 0.380 1.713 -0.027 -0.052 0.035 -0.374 -0.006 -0.428 0.002
H 0.487 -0.629 2.349 -0.012 -0.038 0.049 -0.616 0.038 -0.227 0.003

Sum of the work: 1.206 eV. Energy above the relaxed shape: 1.206 eV